**Computed reaction enthalpies from bond strengths (isolated molecules, 298.15 K, bond dissociation enthalpies in kJ/mol, ±1.8 kJ/mol)**

COCC#N + methane (C) -> CCOC + hydrogen cyanide (C#N)
Broken: C-C in COCC#N 476, C-H in methane (C) 438
Formed: C-C in CCOC 365, C-H in hydrogen cyanide (C#N) 528
ΔH = 914 - 893 = 21 kJ/mol

COCC(=O)O + hydrogen peroxide (OO) -> water (O) + COC(O)C(=O)O
Broken: H-C in COCC(=O)O 366, O-O in hydrogen peroxide (OO) 210
Formed: H-O in water (O) 496, C-O in COC(O)C(=O)O 375
ΔH = 576 - 871 = -295 kJ/mol

COCC=O + hydrogen bromide (Br) -> O=CCOCBr + hydrogen ([H][H])
Broken: C-H in COCC=O 404, Br-H in hydrogen bromide (Br) 365
Formed: C-Br in O=CCOCBr 289, H-H in hydrogen ([H][H]) 435
ΔH = 769 - 724 = 45 kJ/mol

COCCN + water (O) -> hydroxylamine (NO) + CCOC
Broken: N-C in COCCN 364, O-H in water (O) 496
Formed: N-O in hydroxylamine (NO) 266, C-H in CCOC 429
ΔH = 860 - 695 = 165 kJ/mol

COCCOCOC + methane (C) -> ethane (CC) + COCOCCO
Broken: C-O in COCCOCOC 350, C-H in methane (C) 438
Formed: C-C in ethane (CC) 377, O-H in COCOCCO 450
ΔH = 788 - 827 = -39 kJ/mol

COCN + hydrogen fluoride (F) -> COCF + ammonia (N)
Broken: C-N in COCN 368, F-H in hydrogen fluoride (F) 570
Formed: C-F in COCF 485, N-H in ammonia (N) 449
ΔH = 938 - 934 = 4 kJ/mol

COCOC + bromine (BrBr) -> COC(Br)OC + hydrogen bromide (Br)
Broken: C-H in COCOC 406, Br-Br in bromine (BrBr) 192
Formed: C-Br in COC(Br)OC 299, H-Br in hydrogen bromide (Br) 365
ΔH = 598 - 664 = -66 kJ/mol